**Tautomers (computed, isolated molecules, 298.15 K, machine-learned potential, ±0.3 kcal/mol)**

tautomer A: tautomer B; ΔH (A to B) (kcal/mol); ΔG (A to B) (kcal/mol); B at equilibrium (%)
- C=C(C=CS)CCl: C=C(CCl)CC=S; 4.7; 4.5; <1